Calculated reaction thermochemistry (gas phase, 298.15 K, ±0.5 to 1.1 kcal/mol)

reaction: type; ΔH (kcal/mol)
- C#CCNCCN + ClCl (chlorine) = C#CCNC(Cl)CN + Cl (hydrogen chloride): chlorination of a saturated carbon; -35.3
- C#CCNCCN + [H][H] (hydrogen) = C=CCNCCN: hydrogenation of the C#C bond to C=C; -40.0
- Cc1cc2ccc(S)cc2o1 + ClCl (chlorine) = Sc1ccc2cc(CCl)oc2c1 + Cl (hydrogen chloride): chlorination of a saturated carbon; -25.1
- Cc1cc2ccc(S)cc2o1 + O[N+](=O)[O-] (nitric acid) = Cc1cc2ccc(S)c([N+](=O)[O-])c2o1 + O (water): nitration of the aromatic ring with nitric acid; -24.0
- CCCNCS + ClCl (chlorine) = CCC(Cl)NCS + Cl (hydrogen chloride): chlorination of a saturated carbon; -35.1
- CCCNCS + C (methane) = CCC (propane) + CNCS: exchange of groups with methane; 4.4
- COC(=O)c1ccc(N(C)C)o1 + O (water) = CN(C)c1ccc(C(=O)O)o1 + CO (methanol): hydrolysis of the C(=O)-O bond; 4.6
- COC(=O)c1ccc(N(C)C)o1 + O[N+](=O)[O-] (nitric acid) = COC(=O)c1oc(N(C)C)cc1[N+](=O)[O-] + O (water): nitration of the aromatic ring with nitric acid; -21.5
- C#CC(C)CCC(C)C + C (methane) = C#CCC (ethylacetylene) + CCCC(C)C: exchange of groups with methane; 4.3
- C#CC(C)CCC(C)C + ClCl (chlorine) = C#CC(C)C(Cl)CC(C)C + Cl (hydrogen chloride): chlorination of a saturated carbon; -30.9
- CC(=O)OCOC(=O)C(O)Cl = CC(=O)OCOC(=O)C(=O)Cl + [H][H] (hydrogen): loss of hydrogen from the alcohol; 20.7
- CC(=O)OCOC(=O)C(O)Cl + C (methane) = CC (ethane) + O=COCOC(=O)C(O)Cl: exchange of groups with methane; 10.6
- O=C(Cc1ccc([N+](=O)[O-])cc1)C(O)CO + NO (hydroxylamine) = O=[N+]([O-])c1ccc(CC(=NO)C(O)CO)cc1 + O (water): oxime formation; -10.8
- O=C(Cc1ccc([N+](=O)[O-])cc1)C(O)CO + C (methane) = CCO (ethanol) + O=C(CO)Cc1ccc([N+](=O)[O-])cc1: exchange of groups with methane; 7.9
- CC(=O)C(CF)CC=O + NO (hydroxylamine) = CC(=O)C(CF)CC=NO + O (water): oxime formation; -10.9
- CC(=O)C(CF)CC=O + ClCl (chlorine) = O=CCC(CF)C(=O)CCl + Cl (hydrogen chloride): chlorination of a saturated carbon; -24.5
- COC(=O)c1cc(CO)[nH]n1 + ClCl (chlorine) = O=C(OCCl)c1cc(CO)[nH]n1 + Cl (hydrogen chloride): chlorination of a saturated carbon; -28.2
- COC(=O)c1cc(CO)[nH]n1 + O (water) = CO (methanol) + O=C(O)c1cc(CO)[nH]n1: hydrolysis of the C(=O)-O bond; 4.0
- COCCC(=S)N(C)C + C (methane) = CC(=S)N(C)C + CCOC: exchange of groups with methane; 3.2
- COCCC(=S)N(C)C + ClCl (chlorine) = CN(C)C(=S)CCOCCl + Cl (hydrogen chloride): chlorination of a saturated carbon; -32.3
- CC(=O)Nc1cc(C)cc(C(C)C)c1 + O (water) = CC(=O)O (acetic acid) + Cc1cc(N)cc(C(C)C)c1: hydrolysis of the C(=O)-N bond; 1.8
- CC(=O)Nc1cc(C)cc(C(C)C)c1 + C (methane) = CC(=O)Nc1cc(C)cc(C)c1 + CCC (propane): exchange of groups with methane; 4.1
- CC(S)P(CC=O)c1ccc(S(N)(=O)=O)cc1C=NO + C (methane) = CC (ethane) + NS(=O)(=O)c1ccc(P(CS)CC=O)c(C=NO)c1: exchange of groups with methane; 4.5
- CC(S)P(CC=O)c1ccc(S(N)(=O)=O)cc1C=NO + NO (hydroxylamine) = CC(S)P(CC=NO)c1ccc(S(N)(=O)=O)cc1C=NO + O (water): oxime formation; -10.0